## Bonds broken and formed (calculated, gas phase, 298.15 K, bond dissociation enthalpies in kcal/mol, machine-learned potential, ±0.5 kcal/mol)

CCc1csc(CN)n1 + OO (hydrogen peroxide) -> CO (methanol) + NCc1nc(CO)cs1: ΔH -45.5 kcal/mol
  broken: C-C in CCc1csc(CN)n1 78.2, O-O in OO (hydrogen peroxide) 50.1
  formed: C-O in CO (methanol) 91.8, C-O in NCc1nc(CO)cs1 82.0